## Isomers of C7H11NO2 (computed, gas phase, 298.15 K, ±0.8 kJ/mol)

isomer: relative enthalpy (kJ/mol)
CC/C=C\[C@H](C=O)C(N)=O: 1
CC/C=C/[C@H](C=O)C(N)=O: 0